Electron affinities of radicals (calculated, isolated molecules, 298.15 K, from a machine-learned potential, ±1.9 kJ/mol):

| radical | anion | electron affinity (kJ/mol) |
| --- | --- | --- |
| CC(=O)CC([NH])CF | CC(=O)CC([NH-])CF | 141 |
| C[CH]C(=O)OCN(C)C | C[CH-]C(=O)OCN(C)C | 157 |
| [NH]c1ccc(F)cc1 | [NH-]c1ccc(F)cc1 | 159 |
| [NH]C(O)CC(F)(F)F | [NH-]C(O)CC(F)(F)F | 176 |
| NCC=CC(=O)[CH]S | NCC=CC(=O)[CH-]S | 190 |
| CC(=O)[CH]C(N)CF | CC(=O)[CH-]C(N)CF | 200 |
| [CH2]C(=O)CC(N)CF | [CH2-]C(=O)CC(N)CF | 206 |
| [CH2]C(=O)CC(C)=O | [CH2-]C(=O)CC(C)=O | 217 |
| NC([O])CC(F)(F)F | NC([O-])CC(F)(F)F | 247 |
| NCC=CC(=O)C[S] | NCC=CC(=O)C[S-] | 250 |
| [O]CN=CC=CO | [O-]CN=CC=CO | 250 |
| [O]C=CC=NCO | [O-]C=CC=NCO | 268 |
| CC(=O)[CH]C(C)=O | CC(=O)[CH-]C(C)=O | 268 |
| [C]#CC1CCN(C#N)C1 | [C-]#CC1CCN(C#N)C1 | 331 |